## Computed reaction energies (gas phase, 298.15 K, ±0.8 kcal/mol)

reaction	type	ΔH (kcal/mol)
N#Cc1c[nH]c([N+](=O)[O-])n1 + O[N+](=O)[O-] ⇌ N#Cc1nc([N+](=O)[O-])[nH]c1[N+](=O)[O-] + O	nitration of the aromatic ring with nitric acid	-18.9
C#Cc1ccc2c(F)c[nH]c2c1 + ClCl ⇌ C#Cc1cc2[nH]cc(F)c2cc1Cl + Cl	chlorination of the aromatic ring	-27.5
COc1ccc2cc(CO)oc2c1 + ClCl ⇌ COc1cc(Cl)c2cc(CO)oc2c1 + Cl	chlorination of the aromatic ring	-29.4
CC(=O)NCC(=O)NCN + O ⇌ CC(=O)NCC(=O)O + NCN	hydrolysis of the C(=O)-N bond	8.3